**Bond lengths and angles, calculated (isolated molecules, atoms numbered as in the SMILES, hydrogens last)**

COC[N@]1C[C@H]1NC(C)=O

| bond | length (Å) |
| --- | --- |
| C1-O2 | 1.410 |
| O2-C3 | 1.410 |
| C3-N4 | 1.435 |
| N4-C5 | 1.468 |
| C5-C6 | 1.485 |
| C6-N7 | 1.425 |
| N7-C8 | 1.359 |
| C8-C9 | 1.509 |
| C8=O10 | 1.218 |
| C6-N4 | 1.440 |

| angle | value (degrees) |
| --- | --- |
| C1-O2-C3 | 111.2 |
| O2-C3-N4 | 112.2 |
| C3-N4-C5 | 118.2 |
| C3-N4-C6 | 118.1 |
| C5-N4-C6 | 61.4 |
| N4-C5-C6 | 58.4 |
| C5-C6-N7 | 121.8 |
| C5-C6-N4 | 60.2 |
| N7-C6-N4 | 113.7 |
| C6-N7-C8 | 122.0 |
| N7-C8-C9 | 115.5 |
| N7-C8-O10 | 122.2 |
| C9-C8-O10 | 122.3 |

C[S@](=O)[C@H](C=O)/C=C\c1ccc(C(F)(F)F)cc1

| bond | length (Å) |
| --- | --- |
| C1-S2 | 1.794 |
| S2=O3 | 1.479 |
| S2-C4 | 1.859 |
| C4-C5 | 1.514 |
| C5=O6 | 1.208 |
| C4-C7 | 1.486 |
| C7=C8 | 1.341 |
| C8-C9 | 1.471 |
| C9:C10 | 1.397 |
| C10:C11 | 1.390 |
| C11:C12 | 1.389 |
| C12-C13 | 1.500 |
| C13-F14 | 1.338 |
| C13-F15 | 1.336 |
| C13-F16 | 1.341 |
| C12:C17 | 1.392 |
| C17:C18 | 1.386 |
| C18:C9 | 1.400 |

| angle | value (degrees) |
| --- | --- |
| C1-S2-O3 | 106.9 |
| C1-S2-C4 | 98.2 |
| O3-S2-C4 | 106.6 |
| S2-C4-C5 | 106.4 |
| S2-C4-C7 | 111.8 |
| C5-C4-C7 | 113.3 |
| C4-C5-O6 | 122.8 |
| C4-C7-C8 | 126.6 |
| C7-C8-C9 | 127.9 |
| C8-C9-C10 | 123.2 |
| C8-C9-C18 | 118.3 |
| C10-C9-C18 | 118.5 |
| C9-C10-C11 | 120.7 |
| C10-C11-C12 | 119.9 |

C[S@](=O)[C@@H](C=O)/C=C/c1ccc(C(F)(F)F)cc1

| bond | length (Å) |
| --- | --- |
| C1-S2 | 1.793 |
| S2=O3 | 1.478 |
| S2-C4 | 1.882 |
| C4-C5 | 1.505 |
| C5=O6 | 1.208 |
| C4-C7 | 1.480 |
| C7=C8 | 1.340 |
| C8-C9 | 1.466 |
| C9:C10 | 1.399 |
| C10:C11 | 1.386 |
| C11:C12 | 1.392 |
| C12-C13 | 1.499 |
| C13-F14 | 1.338 |
| C13-F15 | 1.342 |
| C13-F16 | 1.337 |
| C12:C17 | 1.390 |
| C17:C18 | 1.388 |
| C18:C9 | 1.398 |

| angle | value (degrees) |
| --- | --- |
| C1-S2-O3 | 106.5 |
| C1-S2-C4 | 97.5 |
| O3-S2-C4 | 105.5 |
| S2-C4-C5 | 106.4 |
| S2-C4-C7 | 111.6 |
| C5-C4-C7 | 115.2 |
| C4-C5-O6 | 123.3 |
| C4-C7-C8 | 122.0 |
| C7-C8-C9 | 125.3 |
| C8-C9-C10 | 122.6 |
| C8-C9-C18 | 118.8 |
| C10-C9-C18 | 118.6 |
| C9-C10-C11 | 120.7 |
| C10-C11-C12 | 119.8 |

CC(=O)[C@H]1CC[C@H]1[C@H](CC(F)(F)F)[C@@H]1CCCO[C@H]2CCCC[C@@H]12

| bond | length (Å) |
| --- | --- |
| C1-C2 | 1.508 |
| C2=O3 | 1.212 |
| C2-C4 | 1.507 |
| C4-C5 | 1.537 |
| C5-C6 | 1.544 |
| C6-C7 | 1.556 |
| C7-C8 | 1.537 |
| C8-C9 | 1.534 |
| C9-C10 | 1.507 |
| C10-F11 | 1.343 |
| C10-F12 | 1.339 |
| C10-F13 | 1.339 |
| C8-C14 | 1.549 |
| C14-C15 | 1.535 |
| C15-C16 | 1.526 |
| C16-C17 | 1.514 |
| C17-O18 | 1.414 |
| O18-C19 | 1.422 |
| C19-C20 | 1.532 |
| C20-C21 | 1.522 |
| C21-C22 | 1.537 |
| C22-C23 | 1.534 |
| C23-C24 | 1.529 |
| C7-C4 | 1.575 |
| C24-C14 | 1.538 |
| C24-C19 | 1.540 |

| angle | value (degrees) |
| --- | --- |
| C1-C2-O3 | 121.7 |
| C1-C2-C4 | 116.2 |
| O3-C2-C4 | 122.1 |
| C2-C4-C5 | 118.2 |
| C2-C4-C7 | 116.6 |
| C5-C4-C7 | 89.9 |
| C4-C5-C6 | 89.9 |
| C5-C6-C7 | 90.4 |
| C6-C7-C8 | 118.7 |
| C6-C7-C4 | 88.0 |
| C8-C7-C4 | 117.3 |
| C7-C8-C9 | 112.2 |
| C7-C8-C14 | 111.5 |
| C9-C8-C14 | 112.9 |